Computed tautomeric equilibria (isolated molecules, 298.15 K, ±0.4 kcal/mol)

| tautomer A | tautomer B | ΔH (A to B) (kcal/mol) | ΔG (A to B) (kcal/mol) |
| --- | --- | --- | --- |
| C=c1ccc(=CNCc2ccco2)cc1 | Cc1ccc(C=NCc2ccco2)cc1 | -22.5 | -23.4 |
| OC1=CCCCC1Cl | O=C1CCCCC1Cl | -8.3 | -8.3 |
| OC1=C(Cl)CCCC1 | O=C1CCCCC1Cl | -5.3 | -5.3 |
| NCC1=C(O)OC(S)C1 | NCC1CC(S)OC1=O | -21.4 | -21.5 |